# Effects of one substituent (calculated, gas phase, 298.15 K, ±2 kJ/mol)

## Bond dissociation enthalpy

substituent: molecule; product; bond dissociation enthalpy (kJ/mol)
vinyl: C=CCNC(=O)NCC; C=CC[N]C(=O)NCC + [H]; 426.7
mercapto: CCNC(=O)NCS; CCNC(=O)[N]CS + [H]; 424.3
fluoro: CCNC(=O)NCF; CCNC(=O)[N]CF + [H]; 435.7
benzyl: CCNC(=O)NCCc1ccccc1; CCNC(=O)[N]CCc1ccccc1 + [H]; 430.4
dimethylamino: CCNC(=O)NCN(C)C; CCNC(=O)[N]CN(C)C + [H]; 438.1
ethynyl: C#CCNC(=O)NCC; C#CC[N]C(=O)NCC + [H]; 425.4
H: CCNC(=O)NC; CCNC(=O)[N]C + [H]; 421.6
hydroxymethyl: CCNC(=O)NCCO; CCNC(=O)[N]CCO + [H]; 425.0
aminomethyl: CCNC(=O)NCCN; CCNC(=O)[N]CCN + [H]; 428.4
hydroxy: CCNC(=O)NCO; CCNC(=O)[N]CO + [H]; 434.8
carbamoyl: CCNC(=O)NCC(N)=O; CCNC(=O)[N]CC(N)=O + [H]; 425.4
carboxy: CCNC(=O)NCC(=O)O; CCNC(=O)[N]CC(=O)O + [H]; 429.2
methyl: CCNC(=O)NCC; CC[N]C(=O)NCC + [H]; 423.4
phenyl: CCNC(=O)NCc1ccccc1; CCNC(=O)[N]Cc1ccccc1 + [H]; 425.5
nitro: CCNC(=O)NC[N+](=O)[O-]; CCNC(=O)[N]C[N+](=O)[O-] + [H]; 446.3
methoxycarbonyl: CCNC(=O)NCC(=O)OC; CCNC(=O)[N]CC(=O)OC + [H]; 437.8
ethyl: CCCNC(=O)NCC; CCC[N]C(=O)NCC + [H]; 425.1
tert-butyl: CCNC(=O)NCC(C)(C)C; CCNC(=O)[N]CC(C)(C)C + [H]; 422.5
bromo: CCNC(=O)NCBr; CCNC(=O)[N]CBr + [H]; 433.4
acetoxy: CCNC(=O)NCOC(C)=O; CCNC(=O)[N]COC(C)=O + [H]; 443.4
amino: CCNC(=O)NCN; CCNC(=O)[N]CN + [H]; 427.4
methylthio: CCNC(=O)NCSC; CCNC(=O)[N]CSC + [H]; 423.9
isopropyl: CCNC(=O)NCC(C)C; CCNC(=O)[N]CC(C)C + [H]; 420.8
formyl: CCNC(=O)NCC=O; CCNC(=O)[N]CC=O + [H]; 433.7
trifluoromethyl: CCNC(=O)NCC(F)(F)F; CCNC(=O)[N]CC(F)(F)F + [H]; 427.8
acetamido: CCNC(=O)NCNC(C)=O; CCNC(=O)[N]CNC(C)=O + [H]; 443.2
cyclopropyl: CCNC(=O)NCC1CC1; CCNC(=O)[N]CC1CC1 + [H]; 423.5
chloro: CCNC(=O)NCCl; CCNC(=O)[N]CCl + [H]; 436.8
cyano: CCNC(=O)NCC#N; CCNC(=O)[N]CC#N + [H]; 425.3
methoxy: CCNC(=O)NCOC; CCNC(=O)[N]COC + [H]; 436.2
methylsulfonyl: CCNC(=O)NCS(C)(=O)=O; CCNC(=O)[N]CS(C)(=O)=O + [H]; 439.7
acetyl: CCNC(=O)NCC(C)=O; CCNC(=O)[N]CC(C)=O + [H]; 431.4

## Deprotonation enthalpy

substituent: molecule; product; deprotonation enthalpy (kJ/mol)
tert-butyl: CC(=O)OC(=O)CCC(=O)C(C)(C)C; CC(=O)OC(=O)[CH-]CC(=O)C(C)(C)C; 1453.2
4-cyanophenyl: CC(=O)OC(=O)CCC(=O)c1ccc(C#N)cc1; CC(=O)OC(=O)[CH-]CC(=O)c1ccc(C#N)cc1; 1420.1
H: CC(=O)OC(=O)CCC=O; CC(=O)OC(=O)[CH-]CC=O; 1464.3
methyl: CC(=O)CCC(=O)OC(C)=O; CC(=O)C[CH-]C(=O)OC(C)=O; 1473.3
methylsulfonyl: CC(=O)OC(=O)CCC(=O)S(C)(=O)=O; CC(=O)OC(=O)[CH-]CC(=O)S(C)(=O)=O; 1418.1
carboxy: CC(=O)OC(=O)CCC(=O)C(=O)O; CC(=O)OC(=O)[CH-]CC(=O)C(=O)O; 1439.5
allyl: C=CCC(=O)CCC(=O)OC(C)=O; C=CCC(=O)C[CH-]C(=O)OC(C)=O; 1442.0
cyano: CC(=O)OC(=O)CCC(=O)C#N; CC(=O)OC(=O)[CH-]CC(=O)C#N; 1427.6
difluoromethyl: CC(=O)OC(=O)CCC(=O)C(F)F; CC(=O)OC(=O)[CH-]CC(=O)C(F)F; 1452.3